# Tautomers (calculated, gas phase, 298.15 K, machine-learned potential, ±0.4 kcal/mol)

| tautomer A | tautomer B | ΔH (A to B) (kcal/mol) | ΔG (A to B) (kcal/mol) |
| --- | --- | --- | --- |
| CC#CC=NC(=O)CNC(C)=O | C=C(O)NC=C(O)N=CC#CC | 35.1 | 36.0 |
| CC#CC=NC(=O)CNC(C)=O | CC#CC=NC(=O)CN=C(C)O | 15.0 | 15.4 |
| CC#CC=NC(=O)CNC(C)=O | CC#CC=NC(O)=CN=C(C)O | 18.4 | 18.3 |
| CC#CC=NC(=O)CNC(C)=O | C=C(O)NCC(=O)N=CC#CC | 26.1 | 25.9 |
| CC#CC=NC(=O)Cc1cccs1 | CC#CC=NC(O)=Cc1cccs1 | 8.5 | 8.5 |
| CC#CC=NC(C)=O | C=C(O)N=CC#CC | 14.3 | 15.2 |
| CC(=O)C=NC(C)=O | C=C(O)C=NC(=C)O | 17.4 | 19.5 |
| CC(=O)C=NC(C)=O | C=C(O)N=CC(C)=O | 13.1 | 14.1 |
| CC(=O)C=NC(C)=O | C=C(O)C=NC(C)=O | 4.2 | 5.6 |
| CC(=O)CC(=O)N=C[SiH3] | C=C(O)CC(=O)N=C[SiH3] | 10.9 | 11.7 |
| CC(=O)CC(=O)N=C[SiH3] | CC(=O)C=C(O)N=C[SiH3] | -0.5 | -0.5 |
| CC(=O)CC(=O)N=C[SiH3] | CC(O)=CC(=O)N=C[SiH3] | -3.4 | -1.7 |
| CC(=O)CC(=O)N=C[SiH3] | C=C(O)C=C(O)N=C[SiH3] | 16.9 | 17.2 |
| CC(=O)N=CC#N | C=C(O)N=CC#N | 12.2 | 13.1 |
| CC(=O)N=CC(C)(C)C | C=C(O)N=CC(C)(C)C | 15.4 | 16.3 |
| CC(=O)N=CC1CC1 | C=C(O)N=CC1CC1 | 15.6 | 16.3 |
| CC(=O)N=CC1CO1 | C=C(O)N=CC1CO1 | 14.6 | 15.4 |
| CC(=O)N=CCC#N | C=C(O)N=CCC#N | 14.1 | 15.0 |
| CC(=O)N=CCCO | C=C(O)N=CCCO | 14.6 | 15.4 |
| CC(=O)N=CCCl | C=C(O)N=CCCl | 14.4 | 15.3 |